## Vibrations (calculated, gas phase, harmonic)

### CC(C)(C)O/N=C(/B(O)O)c1nnc(NO)[nH]1, C7H14BN5O4

Vibrational wavenumbers, cm⁻¹: 32, 47, 61, 75, 80, 91, 124, 155, 192, 204, 216, 243, 253, 268, 285, 298, 321, 336, 347, 366, 379, 446, 464, 495, 533, 546, 586, 605, 610, 666, 677, 693, 742, 757, 791, 807, 894, 911, 935, 938, 966, 978, 1006, 1043, 1051, 1054, 1062, 1074, 1091, 1143, 1160, 1217, 1243, 1289, 1308, 1378, 1406, 1407, 1410, 1427, 1446, 1477, 1494, 1494, 1497, 1498, 1504, 1507, 1509, 1528, 1532, 1604, 1635, 3041, 3046, 3050, 3120, 3124, 3126, 3134, 3141, 3144, 3488, 3634, 3648, 3650, 3842
Zero-point energy: 153.1 kcal/mol
Entropy at 298.15 K (vibrations below 60 cm^-1 counted as 60): 564.4 J/(mol K)
Rotational constants (GHz): 0.544, 0.322, 0.212

### CC(C)(C)O/N=C(\B(O)O)c1nnc(NO)[nH]1, C7H14BN5O4

Vibrational wavenumbers, cm⁻¹: 26, 43, 56, 60, 76, 93, 124, 151, 185, 196, 229, 250, 260, 274, 283, 332, 337, 354, 362, 378, 394, 438, 460, 472, 487, 512, 564, 575, 666, 685, 696, 702, 737, 762, 792, 818, 880, 909, 934, 939, 966, 980, 1018, 1040, 1048, 1050, 1062, 1070, 1111, 1129, 1181, 1226, 1252, 1287, 1309, 1370, 1395, 1403, 1405, 1407, 1427, 1458, 1476, 1493, 1494, 1499, 1504, 1506, 1527, 1549, 1554, 1612, 1618, 3044, 3045, 3049, 3123, 3126, 3129, 3134, 3137, 3140, 3521, 3599, 3674, 3811, 3821
Zero-point energy: 153.4 kcal/mol
Entropy at 298.15 K (vibrations below 60 cm^-1 counted as 60): 565.2 J/(mol K)
Rotational constants (GHz): 0.626, 0.286, 0.206

### N#CC[C@H]1CC[C@H](c2ccc(C#N)cc2)C1=O, C14H12N2O

Vibrational wavenumbers, cm⁻¹: 23, 32, 59, 69, 97, 121, 154, 183, 230, 251, 266, 301, 356, 364, 402, 409, 458, 503, 526, 545, 552, 563, 619, 655, 688, 722, 759, 773, 835, 854, 864, 866, 905, 930, 958, 976, 991, 993, 1014, 1042, 1069, 1115, 1133, 1156, 1175, 1185, 1204, 1222, 1234, 1244, 1285, 1296, 1305, 1323, 1334, 1342, 1352, 1370, 1386, 1440, 1472, 1503, 1513, 1550, 1608, 1660, 1803, 2282, 2298, 2990, 3034, 3044, 3054, 3072, 3116, 3121, 3122, 3198, 3204, 3213, 3219
Zero-point energy: 143.2 kcal/mol
Entropy at 298.15 K (vibrations below 60 cm^-1 counted as 60): 513.5 J/(mol K)
Rotational constants (GHz): 1.423, 0.211, 0.197

### N#CC[C@H]1CC[C@@H](c2ccc(C#N)cc2)C1=O, C14H12N2O

Vibrational wavenumbers, cm⁻¹: 33, 42, 53, 71, 100, 128, 142, 159, 216, 246, 274, 290, 340, 367, 407, 415, 471, 507, 542, 552, 574, 579, 603, 654, 684, 739, 759, 784, 841, 847, 858, 875, 882, 935, 952, 973, 989, 997, 1024, 1040, 1083, 1092, 1127, 1142, 1163, 1201, 1206, 1215, 1225, 1234, 1282, 1296, 1310, 1319, 1331, 1343, 1351, 1374, 1382, 1447, 1473, 1498, 1513, 1551, 1613, 1662, 1801, 2281, 2295, 3011, 3058, 3069, 3074, 3078, 3107, 3122, 3130, 3182, 3183, 3211, 3212
Zero-point energy: 143.2 kcal/mol
Entropy at 298.15 K (vibrations below 60 cm^-1 counted as 60): 513.9 J/(mol K)
Rotational constants (GHz): 1.086, 0.256, 0.236

### NC(=O)/C=C\C=C\c1ccc(F)c(Br)c1, C11H9BrFNO

Vibrational wavenumbers, cm⁻¹: 16, 38, 50, 77, 120, 134, 142, 166, 201, 213, 246, 286, 331, 337, 418, 431, 446, 492, 529, 557, 585, 589, 692, 701, 725, 732, 809, 818, 837, 869, 875, 911, 914, 971, 986, 1028, 1069, 1081, 1136, 1154, 1223, 1252, 1279, 1288, 1305, 1315, 1319, 1342, 1421, 1475, 1538, 1617, 1626, 1640, 1651, 1678, 1745, 3138, 3143, 3174, 3194, 3201, 3216, 3226, 3613, 3754
Zero-point energy: 110.2 kcal/mol
Entropy at 298.15 K (vibrations below 60 cm^-1 counted as 60): 516.6 J/(mol K)
Rotational constants (GHz): 1.426, 0.134, 0.122

### OB(O)c1scc2c1N(CNc1cnsn1)CCC2, C10H13BN4O2S2

Vibrational wavenumbers, cm⁻¹: 20, 35, 51, 60, 68, 111, 127, 158, 193, 209, 249, 267, 296, 324, 335, 368, 385, 417, 448, 483, 503, 510, 519, 522, 570, 576, 590, 601, 642, 667, 676, 711, 736, 744, 781, 803, 815, 862, 865, 883, 901, 931, 947, 965, 982, 1016, 1041, 1052, 1075, 1092, 1107, 1123, 1169, 1190, 1207, 1228, 1230, 1267, 1312, 1327, 1357, 1366, 1371, 1381, 1386, 1400, 1404, 1428, 1464, 1486, 1492, 1495, 1520, 1535, 1545, 1591, 1606, 3012, 3027, 3041, 3059, 3072, 3092, 3101, 3139, 3212, 3236, 3623, 3846, 3859
Zero-point energy: 153.7 kcal/mol
Entropy at 298.15 K (vibrations below 60 cm^-1 counted as 60): 554.4 J/(mol K)
Rotational constants (GHz): 0.411, 0.291, 0.256